Geometry (calculated, isolated molecules, Å, at the energy minimum)

CS[C@H]1[C@H]2[C@@H](CCC[C@H]2NO)CC[C@H]1P(C)C, C13H26NOPS:

Rotational constants (GHz): 0.551, 0.302, 0.226

43
CS[C@H]1[C@H]2[C@@H](CCC[C@H]2NO)CC[C@H]1P(C)C C13H26NOPS
H -2.178 -1.469 -0.997
C -3.018 0.427 -1.545
H 1.152 -4.474 0.200
O -2.137 -1.516 -3.492
S -0.145 -2.508 0.273
H 2.638 1.558 0.887
H 1.033 3.021 -0.317
C 0.697 2.054 0.066
C 1.881 1.115 0.242
C 1.437 -0.249 0.783
C -0.339 1.466 -0.883
C -1.546 2.390 -1.021
H -1.992 2.524 -0.030
H -1.739 -2.381 -3.608
H 2.953 0.795 3.088
H -3.532 0.486 -0.581
H 2.525 -1.765 3.053
H 2.126 -3.148 0.847
H 1.710 2.058 2.956
H -0.997 0.011 -3.172
H 2.317 -0.900 0.827
N -1.167 -0.849 -2.660
H 1.748 1.009 4.368
H 1.811 -3.257 -0.904
C 1.908 1.042 3.291
C 1.395 -3.420 0.089
H 0.929 -0.981 -1.176
H -1.213 3.376 -1.355
H -2.188 1.802 -2.989
C -0.785 0.067 -0.427
C -2.594 1.827 -1.973
H -1.288 0.188 0.540
C 0.429 -0.851 -0.212
H 2.355 0.958 -0.733
H 0.140 1.369 -1.867
H -3.719 -0.004 -2.260
H -3.463 2.483 -2.013
C 1.459 -1.670 3.273
P 0.736 -0.155 2.522
H 0.221 2.244 1.033
H 0.930 -2.550 2.916
C -1.826 -0.517 -1.392
H 1.334 -1.606 4.355

CS[C@H]1[C@H]2[C@@H](CN[C@H]3CCC[C@H]3C)CO[C@H]2N[C@@H]2CC[C@@]21B(O)O, C17H31BN2O3S:

Rotational constants (GHz): 0.339, 0.139, 0.126

55
CS[C@H]1[C@H]2[C@@H](CN[C@H]3CCC[C@H]3C)CO[C@H]2N[C@@H]2CC[C@@]21B(O)O C17H31BN2O3S
H -4.370 -2.174 -2.045
C -1.787 -2.293 0.292
N -1.584 -0.866 0.479
H -0.466 1.764 -0.271
H 0.042 3.551 1.172
C -3.216 -4.252 0.698
C -2.829 -4.128 -0.790
C 0.359 1.383 2.907
S 2.503 -0.223 0.914
H 0.138 -1.121 1.607
H 4.250 1.367 0.392
C -3.824 -1.835 -1.165
H 0.011 3.623 -1.438
N 1.995 3.273 0.419
O 3.776 -0.394 -1.858
C 0.261 1.515 0.501
H -3.604 -4.503 -1.458
O 1.202 2.439 2.445
C 0.887 1.837 -2.424
C 1.964 1.446 -1.340
H 3.026 3.390 -1.352
H -1.444 1.465 1.755
C 0.833 2.790 1.108
H -3.330 -2.371 1.809
H 3.424 -0.795 -1.048
H 3.446 1.742 1.935
C 3.818 0.948 1.298
C 2.088 2.972 -0.993
H -4.298 -4.227 0.816
H -3.613 -0.774 -1.298
H -1.921 -3.328 2.223
C -0.486 0.935 1.708
H 1.149 4.041 -2.726
H -1.284 -0.846 2.599
C 0.916 3.308 -1.956
C -0.791 -0.550 1.661
H 0.794 -0.203 -0.622
H -0.790 -2.739 0.216
H -2.487 -0.411 0.559
H 2.155 4.252 0.601
O 3.794 1.621 -3.038
H 4.576 0.357 1.809
H 0.997 0.577 3.272
H 1.243 1.703 -3.442
C -2.541 -2.641 -0.997
H 4.542 1.180 -3.446
C 1.324 0.651 -0.190
H -0.264 1.743 3.729
H -1.922 -4.702 -0.987
B 3.234 0.835 -2.065
H -0.066 1.319 -2.317
C -2.568 -3.037 1.397
H -1.901 -2.471 -1.864
H -2.876 -5.197 1.118
H -4.486 -1.947 -0.305

CS[C@H]1[C@H]2C[C@H]([N+](=O)[O-])CC[C@@]12S(=O)(=O)[C@H](N)Cl, C9H15ClN2O4S2:

Rotational constants (GHz): 0.424, 0.311, 0.214

33
CS[C@H]1[C@H]2C[C@H]([N+](=O)[O-])CC[C@@]12S(=O)(=O)[C@H](N)Cl C9H15ClN2O4S2
O -2.621 -1.419 0.008
H -3.021 3.037 0.941
H 1.851 2.051 0.214
H 0.334 1.288 1.807
H 2.783 0.756 0.956
O -1.762 -0.876 2.284
N -0.239 -2.939 -0.554
H -0.991 -0.541 -1.804
C -1.352 1.153 -0.497
H 0.528 -3.580 -0.694
H -1.671 2.516 1.975
S -0.968 2.870 -0.306
H 0.835 1.765 -2.071
H -1.079 -3.269 -1.009
C 0.841 0.687 -1.902
H 0.963 0.206 -2.868
N 2.279 -1.112 -0.993
C -1.967 3.179 1.164
H 2.952 0.762 -1.509
H 0.477 -2.428 1.309
S -1.526 -1.183 0.906
O 2.438 -1.652 0.094
C 0.650 0.503 1.120
H 0.919 -0.353 1.733
O 2.316 -1.690 -2.064
H -1.796 4.212 1.455
C -0.522 0.109 0.239
C -0.458 -2.647 0.804
C 1.900 0.972 0.360
C 2.049 0.388 -1.028
H -2.409 0.935 -0.580
Cl -1.273 -3.931 1.776
C -0.458 0.230 -1.267

CS[C@H]1[C@@H]2C[C@H]([N+](=O)[O-])CC[C@]21S(=O)(=O)[C@H](N)Cl, C9H15ClN2O4S2:

Rotational constants (GHz): 0.440, 0.248, 0.186

33
CS[C@H]1[C@@H]2C[C@H]([N+](=O)[O-])CC[C@]21S(=O)(=O)[C@H](N)Cl C9H15ClN2O4S2
C -0.081 2.608 -0.984
H 1.134 -0.474 -1.707
C -3.057 0.582 -2.008
O 1.957 1.451 0.130
C 1.081 -1.992 1.502
H -1.066 -1.801 0.599
H 0.629 -2.976 1.398
H -3.781 0.218 -2.734
C -0.852 -0.828 1.041
C -0.249 -0.001 -0.072
H -1.166 2.571 -0.975
C -1.741 0.122 0.320
O 0.020 2.031 1.584
H 0.098 2.687 -2.989
S 0.542 1.538 0.347
H -3.378 1.560 -1.655
H 1.458 2.187 -2.197
O 2.750 -1.294 2.980
H 2.157 -2.376 -0.317
C 1.638 -1.527 0.127
O 2.725 -3.380 2.384
H -0.388 -1.579 3.045
H 0.542 -0.145 2.570
H -0.036 -1.733 -1.298
S -3.024 -0.612 -0.660
H -1.978 1.078 0.769
C 0.070 -1.053 2.208
N 0.445 2.145 -2.210
C 0.605 -0.952 -0.886
N 2.280 -2.241 2.372
H -2.076 0.646 -2.476
Cl 0.367 4.292 -0.530
H 2.377 -0.752 0.321

CS[C@H]1[C@H]2CCNC[C@H]2[C@@H]2CCCN[C@@H]21, C12H22N2S:

Rotational constants (GHz): 0.608, 0.563, 0.319

37
CS[C@H]1[C@H]2CCNC[C@H]2[C@@H]2CCCN[C@@H]21 C12H22N2S
H 0.320 -1.451 -1.746
C 0.067 0.248 0.931
C 2.207 -0.476 2.098
H -2.378 0.975 -2.185
H 1.213 -2.355 2.429
S -2.010 -1.745 -1.616
H 1.073 2.876 0.743
H -1.171 3.130 -2.099
H 1.550 0.771 -0.540
H -2.628 3.200 -1.096
H 1.136 1.385 2.420
H -0.690 -3.692 -2.138
H 2.890 -0.043 1.361
C 0.923 0.339 2.191
H 0.993 3.014 -1.016
H -2.365 -4.077 -1.696
H -2.344 0.867 -0.434
C -0.447 -0.973 -1.131
N -0.869 3.048 0.008
C -0.419 0.550 -1.388
C -1.646 2.736 -1.186
C -1.502 -3.464 -1.450
H -0.006 0.754 -2.379
H 1.822 -1.613 -0.318
C -0.050 -1.179 0.354
C 1.870 -1.902 1.681
H -1.181 -3.678 -0.433
H -0.810 -1.749 0.893
C -1.791 1.229 -1.301
H -0.936 0.594 1.185
H 2.727 -0.470 3.058
C 0.500 2.574 -0.135
H 2.766 -2.521 1.623
C 0.525 1.061 -0.283
H 0.339 -0.045 3.033
H -0.868 4.046 0.170
N 1.189 -1.963 0.392

CS[C@H]1[C@H]2CCNC[C@@H]2[C@H]2CCCN[C@H]21, C12H22N2S:

Rotational constants (GHz): 0.612, 0.552, 0.325

37
CS[C@H]1[C@H]2CCNC[C@@H]2[C@H]2CCCN[C@H]21 C12H22N2S
H -1.429 0.216 3.963
H 2.163 0.162 -0.174
C 1.322 -0.457 -0.508
C -0.075 0.833 0.887
H 0.077 -2.914 -1.278
C 1.882 -1.728 -1.136
H 0.911 -1.158 -3.620
H 2.700 -1.453 -1.809
C 0.835 -2.491 -1.938
H -1.057 0.093 -2.771
H 0.071 -1.555 3.807
N -0.209 -1.117 2.941
H -1.470 1.932 2.143
H 1.772 -0.623 2.291
H 1.171 -2.234 1.856
H -1.406 4.032 -1.059
H 1.304 -3.315 -2.479
H -0.500 -1.194 0.355
C 0.881 -1.189 1.969
C -2.146 3.408 -0.560
C 0.368 -0.609 0.669
H 0.794 1.360 1.306
C 0.159 -1.541 -2.910
C -0.648 0.251 3.204
H 0.170 0.876 3.596
H -3.140 3.732 -0.859
H 2.319 -2.361 -0.360
N -0.481 -0.470 -2.159
C 0.473 0.394 -1.474
H -2.060 0.368 1.575
C -1.177 0.902 1.927
H -2.051 3.513 0.518
S -1.981 1.688 -1.071
H 1.114 0.931 -2.190
H 0.218 2.373 -0.622
C -0.267 1.400 -0.543
H -0.608 -2.057 -3.487